## Computed bond lengths and angles (gas phase, atoms numbered as in the SMILES, hydrogens last)

### N#C/C=C/C=C\CF

bond,length (Å)
N1#C2,1.159
C2-C3,1.427
C3=C4,1.345
C4-C5,1.451
C5=C6,1.341
C6-C7,1.490
C7-F8,1.381

angle,value (degrees)
N1-C2-C3,179.1
C2-C3-C4,121.9
C3-C4-C5,121.0
C4-C5-C6,127.9
C5-C6-C7,130.1
C6-C7-F8,113.6

### N#C/C=C\C=C\CF

bond,length (Å)
N1#C2,1.159
C2-C3,1.428
C3=C4,1.346
C4-C5,1.447
C5=C6,1.338
C6-C7,1.489
C7-F8,1.379

angle,value (degrees)
N1-C2-C3,179.6
C2-C3-C4,122.3
C3-C4-C5,124.8
C4-C5-C6,121.8
C5-C6-C7,124.3
C6-C7-F8,111.2

### N#C/C=C/C=C/CN

bond,length (Å)
N1#C2,1.159
C2-C3,1.426
C3=C4,1.345
C4-C5,1.446
C5=C6,1.340
C6-C7,1.496
C7-N8,1.456

angle,value (degrees)
N1-C2-C3,179.4
C2-C3-C4,121.9
C3-C4-C5,123.2
C4-C5-C6,122.3
C5-C6-C7,125.0
C6-C7-N8,112.3

### N#C/C=C/C=C\CN

bond,length (Å)
N1#C2,1.159
C2-C3,1.426
C3=C4,1.346
C4-C5,1.448
C5=C6,1.343
C6-C7,1.495
C7-N8,1.463

angle,value (degrees)
N1-C2-C3,179.4
C2-C3-C4,121.8
C3-C4-C5,122.5
C4-C5-C6,125.7
C5-C6-C7,127.2
C6-C7-N8,109.0

### N#C/C=C\C=C/CN

bond,length (Å)
N1#C2,1.159
C2-C3,1.428
C3=C4,1.347
C4-C5,1.448
C5=C6,1.345
C6-C7,1.499
C7-N8,1.465

angle,value (degrees)
N1-C2-C3,179.9
C2-C3-C4,122.3
C3-C4-C5,124.1
C4-C5-C6,125.1
C5-C6-C7,127.3
C6-C7-N8,113.7

### N#C/C=C/C=C\F

bond,length (Å)
N1#C2,1.159
C2-C3,1.426
C3=C4,1.344
C4-C5,1.445
C5=C6,1.333
C6-F7,1.336

angle,value (degrees)
N1-C2-C3,179.1
C2-C3-C4,121.8
C3-C4-C5,122.6
C4-C5-C6,123.6
C5-C6-F7,121.5